Electron affinities of radicals (calculated, isolated molecules, 298.15 K, ±0.018 eV):

radical,anion,electron affinity (eV)
C1COCC[N]1,C1COCC[N-]1,0.917